Proton affinities, calculated (gas phase, 298.15 K, ±0.019 eV)

CC(O)C1CCC1

ion formed: atom; proton affinity (eV)
- CC([OH2+])C1CCC1: O; 8.394

CC(O)C=O

- CC([OH2+])C=O: O; 8.078

CC(O)CC(C)(C)C

- CC([OH2+])CC(C)(C)C: O; 8.528

CC(O)CC(F)F

- CC([OH2+])CC(F)F: O; 8.287

CC(O)CC(N)=O

- CC(O)CC(N)=[OH+]: O; 9.441

CC(O)CCCO

- CC([OH2+])CCCO: O; 9.269